Conformers (calculated, isolated molecules, atoms numbered as in the SMILES, hydrogens last, machine-learned potential, ±0.1 kcal/mol):

**CP(C)c1ccc(C(F)(F)F)[nH]1**

conformer: shape, relative energy (kcal/mol)
1: C1-P2-C4-C5 -52°; C6-C7-C8-F9 100°, 0.00
2: C1-P2-C4-C5 51°; C6-C7-C8-F9 59°, 0.29
3: C1-P2-C4-C5 129°; C6-C7-C8-F9 180°, 0.87

**CN(c1ccsc1)[C@@H]1CCC[C@@]1(C)[P@](CF)CC(F)F**

1: C1-N2-C3-C4 177°; C1-N2-C8-C9 32°; C11-C12-P14-C15 -62°; C12-P14-C15-F16 -57°; C12-P14-C17-C18 -162°, 0.00
2: C1-N2-C3-C4 179°; C1-N2-C8-C9 54°; C11-C12-P14-C15 -60°; C12-P14-C15-F16 -62°; C12-P14-C17-C18 172°, 2.95
3: C1-N2-C3-C4 -163°; C1-N2-C8-C9 75°; C11-C12-P14-C15 65°; C12-P14-C15-F16 -49°; C12-P14-C17-C18 -163°, 3.61
4: C1-N2-C3-C4 176°; C1-N2-C8-C9 49°; C11-C12-P14-C15 32°; C12-P14-C15-F16 -63°; C12-P14-C17-C18 160°, 4.86
5: C1-N2-C3-C4 31°; C1-N2-C8-C9 51°; C11-C12-P14-C15 -63°; C12-P14-C15-F16 -58°; C12-P14-C17-C18 -70°, 5.19

**CN(c1ccsc1)[C@@H]1CCC[C@]1(C)[P@](CF)CC(F)F**

1: C1-N2-C3-C4 178°; C1-N2-C8-C9 26°; C11-C12-P14-C15 63°; C12-P14-C15-F16 -57°; C12-P14-C17-C18 144°, 0.00
2: C1-N2-C3-C4 177°; C1-N2-C8-C9 29°; C11-C12-P14-C15 164°; C12-P14-C15-F16 -170°; C12-P14-C17-C18 -165°, 0.05
3: C1-N2-C3-C4 4°; C1-N2-C8-C9 56°; C11-C12-P14-C15 163°; C12-P14-C15-F16 -67°; C12-P14-C17-C18 166°, 0.38
4: C1-N2-C3-C4 -166°; C1-N2-C8-C9 60°; C11-C12-P14-C15 169°; C12-P14-C15-F16 -163°; C12-P14-C17-C18 -161°, 0.81
5: C1-N2-C3-C4 -166°; C1-N2-C8-C9 59°; C11-C12-P14-C15 177°; C12-P14-C15-F16 -47°; C12-P14-C17-C18 90°, 0.90

**O=C(O)[C@@H](Cc1ccccc1)Oc1ccccc1**

1: O1-C2-O3-H19 -179°; O1-C2-C4-C5 57°; C2-C4-C5-C6 66°; C4-C5-C6-C7 -86°; C2-C4-O12-C13 169°, 0.00
2: O1-C2-O3-H19 1°; O1-C2-C4-C5 91°; C2-C4-C5-C6 -170°; C4-C5-C6-C7 90°; C2-C4-O12-C13 69°, 0.44
3: O1-C2-O3-H19 1°; O1-C2-C4-C5 88°; C2-C4-C5-C6 -172°; C4-C5-C6-C7 85°; C2-C4-O12-C13 70°, 0.44
4: O1-C2-O3-H19 -1°; O1-C2-C4-C5 74°; C2-C4-C5-C6 56°; C4-C5-C6-C7 -97°; C2-C4-O12-C13 71°, 0.61
5: O1-C2-O3-H19 2°; O1-C2-C4-C5 -73°; C2-C4-C5-C6 -60°; C4-C5-C6-C7 -80°; C2-C4-O12-C13 70°, 0.86

**CN(C)C[C@@H]([SiH3])C(=O)O**

1: C1-N2-C4-C5 163°; N2-C4-C5-Si6 180°; C4-C5-C7-O8 -149°; C5-C7-O9-H22 -1°; hydrogen bond O9-H···N2 1.73 Å, 0.00
2: C1-N2-C4-C5 -160°; N2-C4-C5-Si6 -79°; C4-C5-C7-O8 156°; C5-C7-O9-H22 0°; hydrogen bond O9-H···N2 1.73 Å, 2.20
3: C1-N2-C4-C5 169°; N2-C4-C5-Si6 -175°; C4-C5-C7-O8 126°; C5-C7-O9-H22 179°, 2.23
4: C1-N2-C4-C5 65°; N2-C4-C5-Si6 151°; C4-C5-C7-O8 -34°; C5-C7-O9-H22 177°, 2.38

**C[S@@](=O)CCl**

1: C1-S2-C4-Cl5 69°, 0.00
2: C1-S2-C4-Cl5 -57°, 1.01
3: C1-S2-C4-Cl5 177°, 2.01